Bonds broken and formed (computed, isolated molecules, 298.15 K, bond dissociation enthalpies in kcal/mol, ±0.5 kcal/mol)

COCC(O)C(=O)CO + hydrogen chloride (Cl) -> COCC(O)C(=O)CCl + water (O)
Broken: C-O in COCC(O)C(=O)CO 88.7, Cl-H in hydrogen chloride (Cl) 103.0
Formed: C-Cl in COCC(O)C(=O)CCl 75.2, O-H in water (O) 118.6
ΔH = 191.7 - 193.8 = -2.1 kcal/mol

CC(C)(CC=O)C(N)=O + water (O) -> CC(C)(CC(=O)O)C(N)=O + hydrogen ([H][H])
Broken: C-H in CC(C)(CC=O)C(N)=O 89.7, O-H in water (O) 118.6
Formed: C-O in CC(C)(CC(=O)O)C(N)=O 109.1, H-H in hydrogen ([H][H]) 104.1
ΔH = 208.3 - 213.2 = -4.9 kcal/mol

CC(=O)OCC=CCl + hydrogen peroxide (OO) -> water (O) + CC(=O)OCC(O)=CCl
Broken: H-C in CC(=O)OCC=CCl 110.7, O-O in hydrogen peroxide (OO) 50.1
Formed: H-O in water (O) 118.6, C-O in CC(=O)OCC(O)=CCl 112.3
ΔH = 160.8 - 230.9 = -70.1 kcal/mol